**Calculated bond lengths and angles of c1coc(N2CC2)c1 (isolated molecules, atoms numbered as in the SMILES, hydrogens last)**

bond: length (Å)
C1:C2: 1.353
C2:O3: 1.365
O3:C4: 1.368
C4-N5: 1.394
N5-C6: 1.470
C6-C7: 1.479
C4:C8: 1.354
C8:C1: 1.434
C7-N5: 1.470

angle: value (degrees)
C2-C1-C8: 106.3
C1-C2-O3: 110.5
C2-O3-C4: 106.5
O3-C4-N5: 119.5
O3-C4-C8: 110.5
N5-C4-C8: 130.0
C4-N5-C6: 116.7
C4-N5-C7: 116.9
C6-N5-C7: 60.4
N5-C6-C7: 59.8
C6-C7-N5: 59.8
C4-C8-C1: 106.2